**Conformers, calculated (isolated molecules, atoms numbered as in the SMILES, hydrogens last, machine-learned potential, ±0.4 kJ/mol)**

CC(=O)[C@@]1(C)SC[C@@H]([C@@H](C)CN)[C@H]1NC(=O)c1cnns1:

conformer,shape,ΔE (kJ/mol)
1,C1-C2-C4-C5 -38°; C7-C8-C9-C10 -164°; C8-C9-C11-N12 -56°; C9-C11-N12-H37 -71°; C8-C13-N14-C15 -120°; hydrogen bond N14-H···O3 2.04 Å,0.0
2,C1-C2-C4-C5 66°; C7-C8-C9-C10 -179°; C8-C9-C11-N12 -59°; C9-C11-N12-H37 -73°; C8-C13-N14-C15 -119°,3.4
3,C1-C2-C4-C5 -38°; C7-C8-C9-C10 -166°; C8-C9-C11-N12 76°; C9-C11-N12-H37 -178°; C8-C13-N14-C15 -120°; hydrogen bond N14-H···O3 2.00 Å,5.5
4,C1-C2-C4-C5 65°; C7-C8-C9-C10 179°; C8-C9-C11-N12 174°; C9-C11-N12-H37 61°; C8-C13-N14-C15 -121°,8.8
5,C1-C2-C4-C5 -86°; C7-C8-C9-C10 172°; C8-C9-C11-N12 166°; C9-C11-N12-H37 169°; C8-C13-N14-C15 -78°; hydrogen bond N14-H···O3 1.96 Å,15.5

CC(=O)[C@@]1(C)SC[C@@H]([C@H](C)CN)[C@@H]1NC(=O)c1cnns1:

conformer,shape,ΔE (kJ/mol)
1,C1-C2-C4-C5 172°; C7-C8-C9-C10 59°; C8-C9-C11-N12 71°; C9-C11-N12-H37 72°; C8-C13-N14-C15 122°,0.0
2,C1-C2-C4-C5 172°; C7-C8-C9-C10 65°; C8-C9-C11-N12 -167°; C9-C11-N12-H37 169°; C8-C13-N14-C15 128°,0.4
3,C1-C2-C4-C5 -170°; C7-C8-C9-C10 67°; C8-C9-C11-N12 -168°; C9-C11-N12-H37 -64°; C8-C13-N14-C15 139°,3.0
4,C1-C2-C4-C5 170°; C7-C8-C9-C10 -41°; C8-C9-C11-N12 -159°; C9-C11-N12-H37 -172°; C8-C13-N14-C15 94°,5.6
5,C1-C2-C4-C5 46°; C7-C8-C9-C10 -53°; C8-C9-C11-N12 -173°; C9-C11-N12-H37 70°; C8-C13-N14-C15 143°,9.8

CC(=O)[C@@]1(/C=C/N(C)CF)CN(CN)C[C@@]1(O)S(C)(=O)=O:

conformer,shape,ΔE (kJ/mol)
1,C1-C2-C4-C5 26°; C2-C4-C5-C6 89°; C5-C6-N7-C8 -7°; C6-N7-C9-F10 76°; C11-N12-C13-N14 -172°; hydrogen bond O17-H···N12 2.21 Å,0.0
2,C1-C2-C4-C5 25°; C2-C4-C5-C6 100°; C5-C6-N7-C8 -148°; C6-N7-C9-F10 -72°; C11-N12-C13-N14 -170°,0.7
3,C1-C2-C4-C5 31°; C2-C4-C5-C6 91°; C5-C6-N7-C8 -7°; C6-N7-C9-F10 75°; C11-N12-C13-N14 173°; hydrogen bond O17-H···O20 2.11 Å,1.5
4,C1-C2-C4-C5 75°; C2-C4-C5-C6 70°; C5-C6-N7-C8 146°; C6-N7-C9-F10 73°; C11-N12-C13-N14 169°; hydrogen bond O17-H···O20 1.94 Å,9.5
5,C1-C2-C4-C5 62°; C2-C4-C5-C6 -121°; C5-C6-N7-C8 146°; C6-N7-C9-F10 70°; C11-N12-C13-N14 -76°; hydrogen bond O17-H···O21 2.12 Å,17.5